# Bonds broken and formed (computed, isolated molecules, 298.15 K, bond dissociation enthalpies in kJ/mol, machine-learned potential, ±2 kJ/mol)

CC(C)(C)c1cc([N+](=O)[O-])on1 + ClCl -> Cl + CC(C)(C)c1noc([N+](=O)[O-])c1Cl: ΔH -91.3 kJ/mol
  broken: H-C in CC(C)(C)c1cc([N+](=O)[O-])on1 511.8, Cl-Cl in ClCl 242.0
  formed: H-Cl in Cl 431.1, C-Cl in CC(C)(C)c1noc([N+](=O)[O-])c1Cl 414.0